Conformers, calculated (isolated molecules, atoms numbered as in the SMILES, hydrogens last, ±0.004 eV)

**N#CC/C=C\C(=O)CCN**

| conformer | shape | ΔE (eV) |
| --- | --- | --- |
| 1 | C2-C3-C4-C5 180°; C4-C5-C6-O7 1°; C5-C6-C8-C9 -178°; C6-C8-C9-N10 67°; C8-C9-N10-H19 -75° | 0.000 |
| 2 | C2-C3-C4-C5 -174°; C4-C5-C6-O7 -5°; C5-C6-C8-C9 -176°; C6-C8-C9-N10 66°; C8-C9-N10-H19 168° | 0.001 |
| 3 | C2-C3-C4-C5 -166°; C4-C5-C6-O7 -8°; C5-C6-C8-C9 178°; C6-C8-C9-N10 -67°; C8-C9-N10-H19 -168° | 0.002 |
| 4 | C2-C3-C4-C5 170°; C4-C5-C6-O7 6°; C5-C6-C8-C9 -179°; C6-C8-C9-N10 -177°; C8-C9-N10-H19 174° | 0.069 |

**O=C(NOC(F)(F)F)NB(O)O**

| conformer | shape | ΔE (eV) |
| --- | --- | --- |
| 1 | O1-C2-N3-O4 157°; C2-N3-O4-C5 126°; N3-O4-C5-F6 179°; O1-C2-N9-B10 1°; C2-N9-B10-O11 180°; hydrogen bond O12-H···O1 1.91 Å | 0.000 |
| 2 | O1-C2-N3-O4 24°; C2-N3-O4-C5 -115°; N3-O4-C5-F6 -63°; O1-C2-N9-B10 -172°; C2-N9-B10-O11 3°; hydrogen bond N3-H···O11 2.00 Å | 0.392 |
| 3 | O1-C2-N3-O4 -16°; C2-N3-O4-C5 -89°; N3-O4-C5-F6 -180°; O1-C2-N9-B10 171°; C2-N9-B10-O11 1°; hydrogen bond N3-H···O11 1.97 Å | 0.492 |